Enthalpies of isomers, computed (gas phase, 298.15 K)

C4H7NO4S (±0.5 kcal/mol)

| isomer | ΔH relative to the lowest isomer listed (kcal/mol) |
| --- | --- |
| CSCC(=O)OC[N+](=O)[O-] | 83.0 |
| CS(=O)(=O)[C@H]1CN1C(=O)O | 42.4 |
| COC(=O)[C@H](NS)C(=O)O | 21.7 |
| O=C(O)COC(=O)NCS | 0.0 |

C9H16O2S (±0.2 kcal/mol)

| isomer | ΔH relative to the lowest isomer listed (kcal/mol) |
| --- | --- |
| CS(=O)(=O)[C@@]12CCC[C@H]1CCC2 | 14.5 |
| CS(=O)(=O)[C@@]12CCC[C@@H]1CCC2 | 0.0 |

C3H6FP (±0.2 kcal/mol)

| isomer | ΔH relative to the lowest isomer listed (kcal/mol) |
| --- | --- |
| FC/C=C/P | 24.2 |
| C=CC[P@H]F | 0.0 |